Computed enthalpies of isomers (gas phase, 298.15 K, ±0.2 kcal/mol)

**C8H9NOS**

isomer,enthalpy above the lowest of these (kcal/mol)
C=C/C=C(\CC#N)C(=O)SC,0.0
C=C/C=C(/CC#N)C(=O)SC,2.0

**C7H12N2O**

isomer,enthalpy above the lowest of these (kcal/mol)
C/N=C(\CCO)CCC#N,0.0
C/N=C(/CCO)CCC#N,0.5

**C14H20N4O2**

isomer,enthalpy above the lowest of these (kcal/mol)
C#Cc1cnnn1C[C@@H](O)[C@@H]1CCCC[C@@H](C(N)=O)C1,0.0
C#Cc1cnnn1C[C@@H](O)[C@@H]1CCCC[C@H](C(N)=O)C1,0.5
C#Cc1cnnn1C[C@@H](O)[C@H]1CCCC[C@@H](C(N)=O)C1,1.1
C#Cc1cnnn1C[C@@H](O)[C@H]1CCCC[C@H](C(N)=O)C1,1.3

**C5H11N**

isomer,enthalpy above the lowest of these (kcal/mol)
C/C=C(\C)CN,0.0
C/C=C(/C)CN,0.7

**C11H18S**

isomer,enthalpy above the lowest of these (kcal/mol)
C1CC[C@@]23SCCC[C@@H]2C[C@H]3C1,0.0
C1CC[C@@]23SCCC[C@H]2C[C@H]3C1,6.4
C1CC[C@]23SCCC[C@H]2C[C@H]3C1,6.9
C1CC[C@@]23SCCC[C@H]2C[C@@H]3C1,36.8

**C12H12Cl2**

isomer,enthalpy above the lowest of these (kcal/mol)
ClC/C=C(/c1ccc(Cl)cc1)C1CC1,0.0
ClC/C=C(\c1ccc(Cl)cc1)C1CC1,0.1